# Computed enthalpies of isomers (gas phase, 298.15 K)

## C12H14O4 (±0.7 kcal/mol)

| isomer | ΔH relative to the lowest isomer listed (kcal/mol) |
| --- | --- |
| O=C(O)CC[C@H](Cc1ccccc1)C(=O)O | 0.0 |
| COC(=O)C[C@H](C(=O)O)c1ccc(C)cc1 | 8.4 |
| COC(=O)C[C@H](Cc1ccccc1)C(=O)O | 9.8 |
| COC(=O)[C@H](Cc1ccc(C)cc1)C(=O)O | 11.4 |
| COc1ccc(C[C@H](C(C)=O)C(=O)O)cc1 | 26.9 |
| O=CC[C@H](CCC(=O)O)Oc1ccccc1 | 30.3 |
| CC(=O)OC[C@H](CC=O)Oc1ccccc1 | 39.1 |
| COC(=O)[C@H](C=O)Cc1ccc(OC)cc1 | 44.8 |

## C9H16FNOS (±0.2 kcal/mol)

| isomer | ΔH relative to the lowest isomer listed (kcal/mol) |
| --- | --- |
| NC[C@]12CCC[C@H]1CO[C@@H](F)SC2 | 0.0 |
| NC[C@]12CCC[C@H]1CO[C@H](F)SC2 | 2.5 |
| NC[C@]12CCC[C@@H]1CO[C@H](F)SC2 | 2.6 |
| NC[C@]12CCC[C@@H]1CO[C@@H](F)SC2 | 3.7 |

## C5H9F2NO2S (±0.2 kcal/mol)

| isomer | ΔH relative to the lowest isomer listed (kcal/mol) |
| --- | --- |
| ON[C@H]1SCC[C@]1(O)C(F)F | 0.0 |
| ON[C@H]1SCC[C@@]1(O)C(F)F | 2.1 |

## C16H26N2 (±0.3 kcal/mol)

| isomer | ΔH relative to the lowest isomer listed (kcal/mol) |
| --- | --- |
| CC(C)[C@H]1CC[C@]23CCCC[C@H]2CN(C#N)[C@@H]3C1 | 0.0 |
| CC(C)[C@H]1CC[C@]23CCCC[C@@H]2CN(C#N)[C@@H]3C1 | 1.7 |
| CC(C)[C@H]1CC[C@@]23CCCC[C@H]2CN(C#N)[C@H]3C1 | 7.1 |
| CC(C)[C@H]1CC[C@]23CCCC[C@H]2CN(C#N)[C@H]3C1 | 8.0 |

## C10H12O2 (±0.2 kcal/mol)

| isomer | ΔH relative to the lowest isomer listed (kcal/mol) |
| --- | --- |
| O/C(=C\c1ccco1)CC1CC1 | 0.0 |
| O/C(=C/c1ccco1)CC1CC1 | 4.7 |

## C4H6ClNO (±0.17 kcal/mol)

| isomer | ΔH relative to the lowest isomer listed (kcal/mol) |
| --- | --- |
| C[C@H]1NC(=O)[C@@H]1Cl | 0.0 |
| C[C@H]1NC(=O)[C@H]1Cl | 0.2 |